Heats of reaction, computed (gas phase, 298.15 K, ±0.5 kcal/mol)

reaction,reaction enthalpy (kcal/mol),ΔG (kcal/mol)
C=CCCCCN + [H][H] = CCCCCCN,-29.9,-21.1
C=CCCCCN + O = NCCCCCCO,-10.5,2.9